**Isomers, calculated (gas phase, 298.15 K)**

**C12H13F3O3S (±0.04 eV)**

isomer: relative enthalpy (eV)
CCOc1cc2c(cc1OC(F)(F)F)C[C@@H](S)OC2: 0.597
CS(=O)(=O)c1ccc(OC(F)(F)F)c2c1CCCC2: 0.000

**C5H8N2O4 (±0.009 eV)**

COC[C@@H]1NC(=O)[C@@H]1[N+](=O)[O-]: 0.049
COC[C@@H]1NC(=O)[C@H]1[N+](=O)[O-]: 0.000